Calculated tautomers (isolated molecules, 298.15 K, ±0.4 kcal/mol)

tautomer A	tautomer B	ΔH (A to B) (kcal/mol)	ΔG (A to B) (kcal/mol)	B at equilibrium (%)
O=C(CCO)CCCl	OCCC(O)=CCCl	10.6	11.1	<1
O=C(CCO)CCCl	OCC=C(O)CCCl	9.2	9.8	<1